Heats of reaction, calculated (gas phase, 298.15 K, ±3 kJ/mol):

reaction: type, reaction enthalpy (kJ/mol), Gibbs energy of reaction (kJ/mol)
C=CC(N=C=O)C1CO1 + Br -> O=C=NC(CCBr)C1CO1: addition of hydrogen bromide to the C=C bond, -77.6, -32.0
C=CC(N=C=O)C1CO1 + O -> O=C=NC(CCO)C1CO1: addition of water to the C=C bond, -42.1, 6.2
C=CC(N=C=O)C1CO1 + C -> C=CCN=C=O + CC1CO1: exchange of groups with methane, 23.8, 12.4
C=CC(N=C=O)C1CO1 + O -> C=CC(N=C=O)C(O)CO: opening of the epoxide with water, -96.5, -51.0
O=C1OC(O)CC1Br + Cl -> O=C1OC(O)CC1Cl + Br: exchange of bromine for chlorine, 8.7, 8.8
O=C1OC(O)CC1Br -> O=C1OC=CC1Br + O: loss of water, 73.0, 25.3
O=C1OC(O)CC1Br -> O=C1C=CC(O)O1 + Br: loss of hydrogen bromide, 53.2, 8.6
O=C1OC(O)CC1Br + ClCl -> O=C1OC(O)CC1(Cl)Br + Cl: chlorination of a saturated carbon, -99.3, -96.0